## Isomers, calculated (isolated molecules, 298.15 K)

### C6H8O5S (±0.9 kJ/mol)

isomer: ΔH relative to the lowest isomer listed (kJ/mol)
- C#C[C@@H]1CO[C@H](OS(=O)(=O)O)C1: 3.4
- C#C[C@@H]1CO[C@@H](OS(=O)(=O)O)C1: 0.0

### C8H9F3N2O (±1 kJ/mol)

- C=C[C@@H](CC#N)N/C=C\OC(F)(F)F: 0.0
- C=C[C@@H](CC#N)N/C=C/OC(F)(F)F: 6.4

### C12H19N3O (±3 kJ/mol)

- CN(C)CN(C)C(=O)Cc1ccc(N)cc1: 70.1
- CO/C(CN(C)C)=N/Cc1ccc(N)cc1: 157.5
- CC(C)(C)CNC(=O)[C@@H](N)c1ccncc1: 0.0
- CN(C)CNC(=O)[C@@H](N)Cc1ccccc1: 42.0
- CN(C)CNC(=O)NCCc1ccccc1: 19.6

### C8H14O2 (±0.8 kJ/mol)

- C[C@@H]1CCCC[C@@H]1C(=O)O: 6.6
- C[C@@H]1CCCC[C@H]1C(=O)O: 0.0

### C14H15NO3 (±3 kJ/mol)

- O=C(/C=C/C1CCC1)Cc1ccc([N+](=O)[O-])cc1: 324.2
- Nc1ccc(CC(=O)C[C@@H](O)c2ccco2)cc1: 3.4
- COC/C=C/C=C/C=C/c1ccc([N+](=O)[O-])cc1: 373.1
- O[C@H](COc1ccccc1)[C@@H](O)c1ccncc1: 5.7
- Nc1ccc([C@@H](O)CC(=O)Cc2ccco2)cc1: 0.0
- O=C(/C=C/c1ccc([N+](=O)[O-])cc1)CC1CCC1: 317.2

### C9H16N2O2SSi (±3 kJ/mol)

- Cc1ccc(S(N)(=O)=O)c([Si](C)(C)C)n1: 0.0
- CC(C)C[Si](C)(C)c1cnc([N+](=O)[O-])s1: 261.0

### C10H10ClN (±0.9 kJ/mol)

- N/C=C/C=C/c1ccc(Cl)cc1: 0.0
- N/C=C\C=C/c1ccc(Cl)cc1: 9.7
- N/C=C/C=C\c1ccc(Cl)cc1: 8.1
- N/C=C\C=C\c1ccc(Cl)cc1: 2.0

### C5H10N2O2 (±1.7 kJ/mol)

- O/N=C/[C@@H]1CNCOC1: 207.6
- C1NC[C@@H]2OCO[C@@H]2N1: 93.9
- CC(=O)N[C@@H]1NCCO1: 0.0
- CCOC(=O)[C@@]1(N)CN1: 76.7
- O=C(CO)[C@@H]1CNCN1: 71.4
- O=[N+]([O-])[C@@H]1CCCNC1: 253.4